# Calculated conformers (isolated molecules, atoms numbered as in the SMILES, hydrogens last, ±0.004 eV)

## O=C(CBr)O/N=C\[SiH3]

| conformer | shape | ΔE (eV) |
| --- | --- | --- |
| 1 | O1-C2-C3-Br4 -104°; O1-C2-O5-N6 -175°; C2-O5-N6-C7 -174° | 0.000 |
| 2 | O1-C2-C3-Br4 0°; O1-C2-O5-N6 -180°; C2-O5-N6-C7 180° | 0.022 |

## O=C(CBr)O/N=C\c1ccc(F)cc1

| conformer | shape | ΔE (eV) |
| --- | --- | --- |
| 1 | O1-C2-C3-Br4 -103°; O1-C2-O5-N6 -175°; C2-O5-N6-C7 -176°; N6-C7-C8-C9 -180° | 0.000 |
| 2 | O1-C2-C3-Br4 -117°; O1-C2-O5-N6 -3°; C2-O5-N6-C7 172°; N6-C7-C8-C9 -15° | 0.011 |
| 3 | O1-C2-C3-Br4 1°; O1-C2-O5-N6 178°; C2-O5-N6-C7 176°; N6-C7-C8-C9 -178° | 0.019 |

## O=C(CC(F)(F)F)O/N=C/C1CCC1

| conformer | shape | ΔE (eV) |
| --- | --- | --- |
| 1 | O1-C2-C3-C4 92°; C2-C3-C4-F5 61°; O1-C2-O8-N9 1°; C2-O8-N9-C10 -169°; N9-C10-C11-C12 -129° | 0.000 |
| 2 | O1-C2-C3-C4 44°; C2-C3-C4-F5 -67°; O1-C2-O8-N9 4°; C2-O8-N9-C10 -168°; N9-C10-C11-C12 -127° | 0.014 |
| 3 | O1-C2-C3-C4 -92°; C2-C3-C4-F5 180°; O1-C2-O8-N9 -177°; C2-O8-N9-C10 -170°; N9-C10-C11-C12 -108° | 0.027 |
| 4 | O1-C2-C3-C4 -81°; C2-C3-C4-F5 63°; O1-C2-O8-N9 1°; C2-O8-N9-C10 176°; N9-C10-C11-C12 -4° | 0.031 |
| 5 | O1-C2-C3-C4 -89°; C2-C3-C4-F5 -58°; O1-C2-O8-N9 -177°; C2-O8-N9-C10 -173°; N9-C10-C11-C12 110° | 0.038 |

## O=C(CC(F)(F)F)O/N=C\C1CCC1

| conformer | shape | ΔE (eV) |
| --- | --- | --- |
| 1 | O1-C2-C3-C4 0°; C2-C3-C4-F5 61°; O1-C2-O8-N9 -179°; C2-O8-N9-C10 179°; N9-C10-C11-C12 -175° | 0.000 |
| 2 | O1-C2-C3-C4 -127°; C2-C3-C4-F5 167°; O1-C2-O8-N9 -1°; C2-O8-N9-C10 174°; N9-C10-C11-C12 69° | 0.017 |
| 3 | O1-C2-C3-C4 91°; C2-C3-C4-F5 -179°; O1-C2-O8-N9 -1°; C2-O8-N9-C10 -175°; N9-C10-C11-C12 176° | 0.026 |
| 4 | O1-C2-C3-C4 -91°; C2-C3-C4-F5 62°; O1-C2-O8-N9 -174°; C2-O8-N9-C10 -172°; N9-C10-C11-C12 -72° | 0.041 |
| 5 | O1-C2-C3-C4 0°; C2-C3-C4-F5 -61°; O1-C2-O8-N9 -179°; C2-O8-N9-C10 -179°; N9-C10-C11-C12 -175° | 0.042 |

## O=C(CC(F)(F)F)O/N=C/Cl

| conformer | shape | ΔE (eV) |
| --- | --- | --- |
| 1 | O1-C2-C3-C4 -1°; C2-C3-C4-F5 -180°; O1-C2-O8-N9 180°; C2-O8-N9-C10 -180° | 0.000 |
| 2 | O1-C2-C3-C4 -109°; C2-C3-C4-F5 52°; O1-C2-O8-N9 1°; C2-O8-N9-C10 175° | 0.009 |
| 3 | O1-C2-C3-C4 -91°; C2-C3-C4-F5 -179°; O1-C2-O8-N9 -175°; C2-O8-N9-C10 -171° | 0.038 |

## O=C(CC(F)(F)F)O/N=C\OC(F)(F)F

| conformer | shape | ΔE (eV) |
| --- | --- | --- |
| 1 | O1-C2-C3-C4 -10°; C2-C3-C4-F5 -59°; O1-C2-O8-N9 -3°; C2-O8-N9-C10 174°; N9-C10-O11-C12 -178° | 0.000 |
| 2 | O1-C2-C3-C4 91°; C2-C3-C4-F5 -179°; O1-C2-O8-N9 -3°; C2-O8-N9-C10 -179°; N9-C10-O11-C12 179° | 0.002 |
| 3 | O1-C2-C3-C4 -81°; C2-C3-C4-F5 -59°; O1-C2-O8-N9 2°; C2-O8-N9-C10 -178°; N9-C10-O11-C12 -179° | 0.003 |
| 4 | O1-C2-C3-C4 -104°; C2-C3-C4-F5 53°; O1-C2-O8-N9 2°; C2-O8-N9-C10 178°; N9-C10-O11-C12 -179° | 0.005 |